Relaxed molecules: calculated positions (Å); atoms in the order of the SMILES, hydrogens last

C#CNC(=O)Nc1ccc(F)cc1

Positions:
C1 2.865 -1.716 -2.620
C2 2.147 -0.757 -2.763
N3 1.324 0.299 -2.861
C4 0.428 0.723 -1.873
O5 -0.266 1.697 -2.066
N6 0.449 -0.053 -0.757
C7 -0.320 0.108 0.409
C8 -0.120 -0.823 1.429
C9 -0.833 -0.741 2.616
C10 -1.749 0.283 2.765
F11 -2.446 0.372 3.912
C12 -1.966 1.216 1.771
C13 -1.249 1.133 0.582
H14 3.505 -2.556 -2.516
H15 1.319 0.863 -3.692
H16 1.092 -0.828 -0.764
H17 0.602 -1.619 1.296
H18 -0.686 -1.456 3.411
H19 -2.690 2.002 1.925
H20 -1.407 1.852 -0.203

CC(=O)N[C@H]1CC[C@H](C(F)(F)F)C1=O

Positions:
C1 -1.589 0.974 -3.560
C2 -0.700 1.128 -2.354
O3 0.091 2.047 -2.234
N4 -0.840 0.178 -1.388
C5 0.073 0.133 -0.284
C6 -0.087 1.174 0.823
C7 0.720 0.557 1.973
C8 0.386 -0.939 1.914
C9 1.536 -1.837 2.289
F10 1.186 -3.121 2.313
F11 2.010 -1.525 3.501
F12 2.552 -1.713 1.423
C13 -0.081 -1.170 0.473
O14 -0.588 -2.172 0.039
H15 -2.145 1.898 -3.703
H16 -2.285 0.143 -3.473
H17 -0.960 0.827 -4.435
H18 -1.344 -0.672 -1.586
H19 1.109 0.185 -0.641
H20 -1.143 1.254 1.089
H21 0.271 2.151 0.517
H22 1.785 0.704 1.792
H23 0.486 0.992 2.940
H24 -0.445 -1.197 2.571

CC(=S)OCC(N)=O

Positions:
C1 1.692 -1.184 -1.481
C2 0.982 -1.209 -0.164
S3 1.182 -2.336 0.992
O4 0.158 -0.156 -0.076
C5 -0.605 0.004 1.122
C6 -1.478 1.238 1.021
N7 -1.399 1.941 -0.130
O8 -2.194 1.534 1.955
H9 2.302 -0.284 -1.543
H10 2.321 -2.060 -1.585
H11 0.962 -1.150 -2.289
H12 0.059 0.106 1.979
H13 -1.236 -0.867 1.285
H14 -0.784 1.657 -0.867
H15 -1.964 2.765 -0.221